Bond lengths and angles (computed, gas phase, atoms numbered as in the SMILES, hydrogens last)

**CC(=O)OC(=O)Cc1cccs1**

{"bond": "C1-C2", "length_angstrom": 1.493}
{"bond": "C2=O3", "length_angstrom": 1.199}
{"bond": "C2-O4", "length_angstrom": 1.368}
{"bond": "O4-C5", "length_angstrom": 1.393}
{"bond": "C5=O6", "length_angstrom": 1.190}
{"bond": "C5-C7", "length_angstrom": 1.515}
{"bond": "C7-C8", "length_angstrom": 1.496}
{"bond": "C8:C9", "length_angstrom": 1.368}
{"bond": "C9:C10", "length_angstrom": 1.423}
{"bond": "C10:C11", "length_angstrom": 1.365}
{"bond": "C11:S12", "length_angstrom": 1.712}
{"bond": "S12:C8", "length_angstrom": 1.721}

{"angle": "C1-C2-O3", "value_degrees": 126.7}
{"angle": "C1-C2-O4", "value_degrees": 110.4}
{"angle": "O3-C2-O4", "value_degrees": 122.9}
{"angle": "C2-O4-C5", "value_degrees": 119.5}
{"angle": "O4-C5-O6", "value_degrees": 118.7}
{"angle": "O4-C5-C7", "value_degrees": 116.1}
{"angle": "O6-C5-C7", "value_degrees": 124.9}
{"angle": "C5-C7-C8", "value_degrees": 113.8}
{"angle": "C7-C8-C9", "value_degrees": 128.0}
{"angle": "C7-C8-S12", "value_degrees": 121.1}
{"angle": "C9-C8-S12", "value_degrees": 110.9}
{"angle": "C8-C9-C10", "value_degrees": 112.9}
{"angle": "C9-C10-C11", "value_degrees": 112.4}
{"angle": "C10-C11-S12", "value_degrees": 111.6}

**CC(=O)OCC(=O)CC#N**

{"bond": "C1-C2", "length_angstrom": 1.494}
{"bond": "C2=O3", "length_angstrom": 1.204}
{"bond": "C2-O4", "length_angstrom": 1.354}
{"bond": "O4-C5", "length_angstrom": 1.413}
{"bond": "C5-C6", "length_angstrom": 1.518}
{"bond": "C6=O7", "length_angstrom": 1.201}
{"bond": "C6-C8", "length_angstrom": 1.526}
{"bond": "C8-C9", "length_angstrom": 1.460}
{"bond": "C9#N10", "length_angstrom": 1.156}

{"angle": "C1-C2-O3", "value_degrees": 126.3}
{"angle": "C1-C2-O4", "value_degrees": 111.3}
{"angle": "O3-C2-O4", "value_degrees": 122.4}
{"angle": "C2-O4-C5", "value_degrees": 113.2}
{"angle": "O4-C5-C6", "value_degrees": 111.3}
{"angle": "C5-C6-O7", "value_degrees": 122.9}
{"angle": "C5-C6-C8", "value_degrees": 116.2}
{"angle": "O7-C6-C8", "value_degrees": 120.8}
{"angle": "C6-C8-C9", "value_degrees": 113.1}
{"angle": "C8-C9-N10", "value_degrees": 177.7}

**CC(=O)OCC(=O)CCl**

{"bond": "C1-C2", "length_angstrom": 1.495}
{"bond": "C2=O3", "length_angstrom": 1.204}
{"bond": "C2-O4", "length_angstrom": 1.352}
{"bond": "O4-C5", "length_angstrom": 1.416}
{"bond": "C5-C6", "length_angstrom": 1.519}
{"bond": "C6=O7", "length_angstrom": 1.204}
{"bond": "C6-C8", "length_angstrom": 1.513}
{"bond": "C8-Cl9", "length_angstrom": 1.782}

{"angle": "C1-C2-O3", "value_degrees": 126.3}
{"angle": "C1-C2-O4", "value_degrees": 111.1}
{"angle": "O3-C2-O4", "value_degrees": 122.6}
{"angle": "C2-O4-C5", "value_degrees": 113.5}
{"angle": "O4-C5-C6", "value_degrees": 110.9}
{"angle": "C5-C6-O7", "value_degrees": 122.4}
{"angle": "C5-C6-C8", "value_degrees": 117.3}
{"angle": "O7-C6-C8", "value_degrees": 120.3}
{"angle": "C6-C8-Cl9", "value_degrees": 112.2}

**CC(=O)OCC(=O)CF**

{"bond": "C1-C2", "length_angstrom": 1.495}
{"bond": "C2=O3", "length_angstrom": 1.202}
{"bond": "C2-O4", "length_angstrom": 1.355}
{"bond": "O4-C5", "length_angstrom": 1.413}
{"bond": "C5-C6", "length_angstrom": 1.515}
{"bond": "C6=O7", "length_angstrom": 1.204}
{"bond": "C6-C8", "length_angstrom": 1.513}
{"bond": "C8-F9", "length_angstrom": 1.383}

{"angle": "C1-C2-O3", "value_degrees": 126.2}
{"angle": "C1-C2-O4", "value_degrees": 111.0}
{"angle": "O3-C2-O4", "value_degrees": 122.8}
{"angle": "C2-O4-C5", "value_degrees": 114.0}
{"angle": "O4-C5-C6", "value_degrees": 110.8}
{"angle": "C5-C6-O7", "value_degrees": 123.2}
{"angle": "C5-C6-C8", "value_degrees": 116.7}
{"angle": "O7-C6-C8", "value_degrees": 120.1}
{"angle": "C6-C8-F9", "value_degrees": 111.0}